## Calculated electron affinities of radicals (isolated molecules, 298.15 K, ±0.03 eV)

| radical | anion | electron affinity (eV) |
| --- | --- | --- |
| [C]#Cc1ccc2nc(-c3ccccc3)[nH]c2c1 | [C-]#Cc1ccc2nc(-c3ccccc3)[nH]c2c1 | 3.135 |
| [C]#Cc1ccc2nc(Br)[nH]c2c1 | [C-]#Cc1ccc2nc(Br)[nH]c2c1 | 3.275 |
| C#Cc1ccc2c(c1)[N]C(c1ccccc1)=N2 | C#Cc1ccc2nc(-c3ccccc3)[n-]c2c1 | 3.373 |
| C#Cc1ccc2c(c1)[N]C(Br)=N2 | C#Cc1ccc2nc(Br)[n-]c2c1 | 3.736 |